**Isomers (computed, gas phase, 298.15 K)**

C11H19NO2 (±3 kJ/mol)

| isomer | enthalpy above the lowest of these (kJ/mol) |
| --- | --- |
| CC(=O)[C@@H]1CCN(C(C)(C)C)C(=O)C1 | 97 |
| CC(=O)N[C@@H]1CCC(=O)[C@H](C(C)C)C1 | 61 |
| CC(=O)N[C@@H]1C[C@H](C(C)C)CCC1=O | 53 |
| CC(=O)N1CC[C@@H](C(C)(C)C)CC1=O | 48 |
| CC(C)(C)[C@@H]1CCC(=O)[C@@H](C(N)=O)C1 | 45 |
| CC(C)[C@@H]1C(=O)NC(=O)[C@H]1C(C)(C)C | 0 |

C15H22N2O2S (±1.3 kJ/mol)

| isomer | enthalpy above the lowest of these (kJ/mol) |
| --- | --- |
| ONc1ccc2c(c1)CC[C@@H](C[C@H]1CSC[C@H]1NO)C2 | 9 |
| ONc1ccc2c(c1)CC[C@@H](C[C@@H]1CSC[C@H]1NO)C2 | 3 |
| ONc1ccc2c(c1)CC[C@@H](C[C@H]1CSC[C@@H]1NO)C2 | 2 |
| ONc1ccc2c(c1)CC[C@@H](C[C@@H]1CSC[C@@H]1NO)C2 | 0 |

C7H12F2 (±1.7 kJ/mol)

| isomer | enthalpy above the lowest of these (kJ/mol) |
| --- | --- |
| FCC[C@@H](F)C1CCC1 | 126 |
| C[C@@H]1CCC[C@H]1C(F)F | 15 |
| FC(F)C1CCCCC1 (difluoromethylcyclohexane) | 0 |

C8H10OS (±1.9 kJ/mol)

| isomer | enthalpy above the lowest of these (kJ/mol) |
| --- | --- |
| C#C/C=C/[C@@H]1C[C@H]1[S@](C)=O | 362 |
| C#CC[C@@H](C=O)/C=C\SC | 260 |
| CC#C/C=C\[C@@H](C=O)SC | 235 |
| C#CCCC(=S)CC(C)=O | 217 |
| S[C@H]1C=C[C@H]([C@@H]2CO2)C=C1 | 205 |
| C#C[C@@]1(C(C)=O)CCSC1 | 165 |
| CSc1cocc1C1CC1 | 161 |
| OCc1cscc1C1CC1 | 119 |
| CCO/C=C\c1cccs1 | 95 |
| SCOCc1ccccc1 | 51 |
| CC(C)c1cscc1C=O | 20 |
| CCc1cscc1C(C)=O | 0 |

C2H4ClNO2 (±1.2 kJ/mol)

| isomer | enthalpy above the lowest of these (kJ/mol) |
| --- | --- |
| O=[N+]([O-])CCCl | 311 |
| O=C(CCl)NO | 174 |
| NC(=O)[C@@H](O)Cl | 0 |

C8H14O2 (±0.8 kJ/mol)

| isomer | enthalpy above the lowest of these (kJ/mol) |
| --- | --- |
| CC[C@@H]1C[C@@H](CC)C(=O)O1 | 2 |
| CC[C@@H]1C[C@H](CC)C(=O)O1 | 0 |

C8H9N3O2 (±2 kJ/mol)

| isomer | enthalpy above the lowest of these (kJ/mol) |
| --- | --- |
| O/N=C/C=C(\NO)c1ccccn1 | 436 |
| C#CNc1[nH]nc(CCO)c1C=O | 337 |
| O=C(Nc1ccncc1)N[C@@H]1CO1 | 160 |
| CN(C)c1nc(C=O)cc(C=O)n1 | 155 |
| CC(=O)Nc1cncc(C(N)=O)c1 | 0 |
| CC(=O)N(C(N)=O)c1ccncc1 | 0 |

C4H4ClFO2 (±0.8 kJ/mol)

| isomer | enthalpy above the lowest of these (kJ/mol) |
| --- | --- |
| O=C(/C=C\F)OCCl | 12 |
| O=C(/C=C/F)OCCl | 0 |